Calculated conformers of O=C(OCBr)c1ncoc1CNCCO (isolated molecules, atoms numbered as in the SMILES, hydrogens last, ±0.1 kcal/mol)

{"conformer": "1", "shape": "O1-C2-O3-C4 -2°; C2-O3-C4-Br5 -83°; O1-C2-C6-N7 -172°; O9-C10-C11-N12 112°; C10-C11-N12-C13 -55°; hydrogen bond O15-H···N12 2.19 Å", "relative_energy_kcal_per_mol": 0.00}
{"conformer": "2", "shape": "O1-C2-O3-C4 -5°; C2-O3-C4-Br5 -82°; O1-C2-C6-N7 -169°; O9-C10-C11-N12 -135°; C10-C11-N12-C13 51°; hydrogen bond N12-H···O1 2.22 Å", "relative_energy_kcal_per_mol": 0.81}
{"conformer": "3", "shape": "O1-C2-O3-C4 -2°; C2-O3-C4-Br5 -83°; O1-C2-C6-N7 -173°; O9-C10-C11-N12 56°; C10-C11-N12-C13 74°; hydrogen bond O15-H···N12 2.23 Å", "relative_energy_kcal_per_mol": 1.63}
{"conformer": "4", "shape": "O1-C2-O3-C4 7°; C2-O3-C4-Br5 85°; O1-C2-C6-N7 9°; O9-C10-C11-N12 105°; C10-C11-N12-C13 -56°; hydrogen bond O15-H···N12 2.21 Å", "relative_energy_kcal_per_mol": 1.79}
{"conformer": "5", "shape": "O1-C2-O3-C4 -1°; C2-O3-C4-Br5 -85°; O1-C2-C6-N7 174°; O9-C10-C11-N12 119°; C10-C11-N12-C13 -65°; hydrogen bond N12-H···O1 2.27 Å", "relative_energy_kcal_per_mol": 2.16}